Calculated isomers (isolated molecules, 298.15 K, ±0.2 kcal/mol)

C12H20N2OP2

| isomer | relative enthalpy (kcal/mol) |
| --- | --- |
| CN[C@@H](C(N)=O)[P@@](C)c1cccc(P(C)C)c1 | 0.0 |
| CN[C@@H](C(N)=O)[P@](C)c1cccc(P(C)C)c1 | 1.8 |

C14H17N

| isomer | relative enthalpy (kcal/mol) |
| --- | --- |
| Nc1ccc(/C=C\C=C/C2CCC2)cc1 | 3.7 |
| Nc1ccc(/C=C\C=C\C2CCC2)cc1 | 2.4 |
| Nc1ccc(/C=C/C=C/C2CCC2)cc1 | 0.0 |
| Nc1ccc(/C=C/C=C\C2CCC2)cc1 | 1.2 |

C7H14N2O

| isomer | relative enthalpy (kcal/mol) |
| --- | --- |
| CC(=O)NC/C=C\N(C)C | 4.0 |
| CC(=O)NC/C=C/N(C)C | 0.0 |

C4H5ClO3

| isomer | relative enthalpy (kcal/mol) |
| --- | --- |
| O=C1O[C@@H](Cl)C[C@H]1O | 1.8 |
| O=C1O[C@@H](Cl)C[C@@H]1O | 0.0 |